Isomers (calculated, gas phase, 298.15 K, from a machine-learned potential, ±0.014 eV)

C5H9ClN2O

isomer: relative enthalpy (eV)
N#C[C@](N)(CO)CCCl: 0.810
CC(=O)NC/N=C/CCl: 0.565
NCN1C[C@H](Cl)CC1=O: 0.024
NC(=O)[C@]1(Cl)CCNC1: 0.000

C12H25NS

CC(C)[C@H]1C[C@@H](S)[C@H](C)[C@H](N(C)C)C1: 0.187
CC(C)[C@H]1C[C@H](N(C)C)[C@H](C)[C@H](S)C1: 0.117
CC(C)[C@H]1C[C@H](S)[C@@H](C)[C@@H](N(C)C)C1: 0.076
CC(C)[C@H]1C[C@H](S)[C@H](C)[C@@H](N(C)C)C1: 0.000